Bond lengths and angles, computed (isolated molecules, atoms numbered as in the SMILES, hydrogens last):

O=S(=O)(c1c(/C=N\O)n[nH]c1B(O)O)C(F)(F)c1nccnn1:

bond,length (Å)
O1=S2,1.425
S2=O3,1.434
S2-C4,1.723
C4:C5,1.422
C5-C6,1.459
C6=N7,1.289
N7-O8,1.366
C5:N9,1.333
N9:N10,1.338
N10:C11,1.345
C11-B12,1.579
B12-O13,1.362
B12-O14,1.338
S2-C15,1.859
C15-F16,1.335
C15-F17,1.340
C15-C18,1.514
C18:N19,1.335
N19:C20,1.322
C20:C21,1.397
C21:N22,1.326
N22:N23,1.334
C11:C4,1.394
N23:C18,1.326
C6-H24,1.080
O8-H25,0.976
N10-H26,1.007
O13-H27,0.960
O14-H28,0.969
C20-H29,1.081
C21-H30,1.080

angle,value (degrees)
O1-S2-O3,120.9
O1-S2-C4,110.1
O1-S2-C15,106.7
O3-S2-C4,109.8
O3-S2-C15,105.5
C4-S2-C15,102.0
S2-C4-C5,126.4
S2-C4-C11,126.5
C5-C4-C11,106.4
C4-C5-C6,128.4
C4-C5-N9,109.4
C6-C5-N9,122.1
C5-C6-N7,127.9
C6-N7-O8,118.5

Sc1ccc(S)o1:

bond,length (Å)
S1-C2,1.739
C2:C3,1.360
C3:C4,1.426
C4:C5,1.360
C5-S6,1.739
C5:O7,1.365
O7:C2,1.366
S1-H8,1.340
C3-H9,1.075
C4-H10,1.075
S6-H11,1.340

angle,value (degrees)
S1-C2-C3,131.2
S1-C2-O7,118.3
C3-C2-O7,110.4
C2-C3-C4,106.3
C3-C4-C5,106.3
C4-C5-S6,131.1
C4-C5-O7,110.4
S6-C5-O7,118.3
C5-O7-C2,106.6

O=C(Oc1ccc2c(c1)NCCCC2)n1nnc(S/C=N/O)n1:

bond,length (Å)
O1=C2,1.187
C2-O3,1.327
O3-C4,1.406
C4:C5,1.380
C5:C6,1.390
C6:C7,1.393
C7:C8,1.404
C8:C9,1.396
C8-N10,1.405
N10-C11,1.468
C11-C12,1.518
C12-C13,1.521
C13-C14,1.529
C2-N15,1.431
N15:N16,1.335
N16:N17,1.294
N17:C18,1.368
C18-S19,1.738
S19-C20,1.751
C20=N21,1.273
N21-O22,1.397
C18:N23,1.317
C9:C4,1.381
N23:N15,1.338
C14-C7,1.504
C5-H24,1.079
C6-H25,1.082
C9-H26,1.082
N10-H27,1.008
C11-H28,1.090
C11-H29,1.097
C12-H30,1.092
C12-H31,1.092
C13-H32,1.091
C13-H33,1.093
C14-H34,1.094
C14-H35,1.090
C20-H36,1.085
O22-H37,0.960

angle,value (degrees)
O1-C2-O3,129.8
O1-C2-N15,122.0
O3-C2-N15,108.2
C2-O3-C4,117.0
O3-C4-C5,121.3
O3-C4-C9,116.2
C5-C4-C9,122.3
C4-C5-C6,117.3
C5-C6-C7,122.6
C6-C7-C8,118.4
C6-C7-C14,119.9
C8-C7-C14,121.6
C7-C8-C9,119.6
C7-C8-N10,120.6